Bonds broken and formed (computed, isolated molecules, 298.15 K, bond dissociation enthalpies in kcal/mol, ±0.6 kcal/mol)

Nc1cc(-c2ccc([N+](=O)[O-])cc2)n[nH]1 + F -> Nc1cc(F)n[nH]1 + O=[N+]([O-])c1ccccc1; broken C-C in Nc1cc(-c2ccc([N+](=O)[O-])cc2)n[nH]1 125.3, F-H in F 136.3; formed C-F in Nc1cc(F)n[nH]1 129.4, C-H in O=[N+]([O-])c1ccccc1 113.4; ΔH 261.6 - 242.8 = 18.8 kcal/mol

C=C(C)C(=O)C1CC1 + N -> CN + C=CC(=O)C1CC1; broken C-C in C=C(C)C(=O)C1CC1 99.6, N-H in N 107.2; formed C-N in CN 84.2, C-H in C=CC(=O)C1CC1 107.9; ΔH 206.8 - 192.1 = 14.7 kcal/mol